## Effects of one substituent, computed (isolated molecules, 298.15 K, machine-learned potential, ±0.02 eV)

### Bond dissociation enthalpy

| substituent | molecule | product | bond dissociation enthalpy (eV) |
| --- | --- | --- | --- |
| acetoxy | COc1ccc(OC(C)=O)nc1 | COc1c[c]c(OC(C)=O)nc1 + [H] | 4.950 |
| chloro | COc1ccc(Cl)nc1 | COc1c[c]c(Cl)nc1 + [H] | 4.948 |
| isopropyl | COc1ccc(C(C)C)nc1 | COc1c[c]c(C(C)C)nc1 + [H] | 4.867 |
| methoxycarbonyl | COC(=O)c1ccc(OC)cn1 | COC(=O)c1[c]cc(OC)cn1 + [H] | 4.956 |
| H | COc1cccnc1 | COc1c[c]cnc1 + [H] | 4.883 |

| substituent | molecule | product | bond dissociation enthalpy (eV) |
| --- | --- | --- | --- |
| chloro | O=[N+]([O-])N1CCOC(Cl)C1 | O=[N+]([O-])N1[CH]COC(Cl)C1 + [H] | 4.093 |
| phenyl | O=[N+]([O-])N1CCOC(c2ccccc2)C1 | O=[N+]([O-])N1[CH]COC(c2ccccc2)C1 + [H] | 4.100 |
| methoxycarbonyl | COC(=O)C1CN([N+](=O)[O-])CCO1 | COC(=O)C1CN([N+](=O)[O-])[CH]CO1 + [H] | 4.129 |
| carbamoyl | NC(=O)C1CN([N+](=O)[O-])CCO1 | NC(=O)C1CN([N+](=O)[O-])[CH]CO1 + [H] | 4.103 |
| methylsulfonyl | CS(=O)(=O)C1CN([N+](=O)[O-])CCO1 | CS(=O)(=O)C1CN([N+](=O)[O-])[CH]CO1 + [H] | 4.114 |

### Deprotonation enthalpy

| substituent | molecule | product | deprotonation enthalpy (eV) |
| --- | --- | --- | --- |
| isopropyl | CC(C)CNC(=O)c1cccc(S(C)(=O)=O)c1 | CC(C)C[N-]C(=O)c1cccc(S(C)(=O)=O)c1 | 14.896 |
| acetamido | CC(=O)NCNC(=O)c1cccc(S(C)(=O)=O)c1 | CC(=O)NC[N-]C(=O)c1cccc(S(C)(=O)=O)c1 | 14.596 |
| tert-butyl | CC(C)(C)CNC(=O)c1cccc(S(C)(=O)=O)c1 | CC(C)(C)C[N-]C(=O)c1cccc(S(C)(=O)=O)c1 | 14.874 |
| acetyl | CC(=O)CNC(=O)c1cccc(S(C)(=O)=O)c1 | CC(=O)C[N-]C(=O)c1cccc(S(C)(=O)=O)c1 | 14.641 |
| cyclopropyl | CS(=O)(=O)c1cccc(C(=O)NCC2CC2)c1 | CS(=O)(=O)c1cccc(C(=O)[N-]CC2CC2)c1 | 14.877 |